## Acidities (computed, gas phase, 298.15 K, machine-learned potential, ±2 kJ/mol)

### O=C(NCF)OC[N+](=O)[O-]

ion formed: atom, deprotonation enthalpy (kJ/mol)
O=C([N-]CF)OC[N+](=O)[O-]: N, 1423
O=C(NCF)O[CH-][N+](=O)[O-]: C, 1434

### COP(=O)(C=CO)OC

COP(=O)(C=C[O-])OC: O, 1426

### CC(=O)OCC(=N)c1ccco1

[CH2-]C(=O)OCC(=N)c1ccco1: C, 1521

### N#CC(Cc1ccccc1)C1CCC1

N#C[C-](Cc1ccccc1)C1CCC1: C, 1545

### CC(=O)CCC(N)(C#N)C=O

CC(=O)[CH-]CC(N)(C#N)C=O: C, 1439
[CH2-]C(=O)CCC(N)(C#N)C=O: C, 1473
CC(=O)CCC([NH-])(C#N)C=O: N, 1494

### C#Cc1cc2c(Cl)cnc(NC(C)=O)c2c(CNC=O)c1C

C#Cc1cc2c(Cl)cnc([N-]C(C)=O)c2c(CNC=O)c1C: N, 1373
C#Cc1cc2c(Cl)cnc(NC(C)=O)c2c(C[N-]C=O)c1C: N, 1398
C#Cc1cc2c(Cl)cnc(NC([CH2-])=O)c2c(CNC=O)c1C: C, 1447
[C-]#Cc1cc2c(Cl)cnc(NC(C)=O)c2c(CNC=O)c1C: C, 1494